**Reaction thermochemistry, computed (isolated molecules, 298.15 K, ±0.7 kcal/mol)**

reaction                                                                                              heat of reaction (kcal/mol)  ΔG (kcal/mol)
C#CCC=Cc1cccc(OC)c1 + methane, C → ethylacetylene, C#CCC + C=Cc1cccc(OC)c1                            4.4                          2.1
NCC(=O)Nc1cccc(C(F)(F)F)c1 + methane, C → CC(=O)Nc1cccc(C(F)(F)F)c1 + methylamine, CN                 7.3                          4.5
O=C(O)N1CCCCC1=O + methylamine, CN → CNC(=O)N1CCCCC1=O + water, O                                     -6.9                         -6.6
FC(F)(F)C1CCCC(c2ccccc2)C1 + chlorine, ClCl → FC(F)(F)C1(Cl)CCCC(c2ccccc2)C1 + hydrogen chloride, Cl  -28.0                        -26.9
CC(CBr)OC(=O)CC(F)(F)F + ammonia, N → CC(CN)OC(=O)CC(F)(F)F + hydrogen bromide, Br                    3.6                          3.8
Cc1cnns1 + chlorine, ClCl → ClCc1cnns1 + hydrogen chloride, Cl                                        -24.4                        -23.8
C=CC(CC(N)=O)=NC + bromine, BrBr → CN=C(CC(N)=O)C(Br)CBr                                              -26.5                        -15.4
CN(C)C1CCCC(Cl)C1 → CN(C)C1C=CCCC1 + hydrogen chloride, Cl                                            16.4                         5.2